# Bond dissociation enthalpies (calculated, gas phase, 298.15 K, some bonds left out, from a machine-learned potential, ±0.5 kcal/mol)

## CC(C)c1cccnc1[N+](=O)[O-]

bond: radicals formed | bond dissociation enthalpy (kcal/mol)
C-N: CC(C)c1[c]nccc1 + O=[N+][O-] | 64.1
C-C: methyl radical, [CH3] + C[CH]c1cccnc1[N+](=O)[O-] | 77.4
C-H: C[C](C)c1cccnc1[N+](=O)[O-] + hydrogen atom, [H] | 88.8
C-H: [CH2]C(C)c1cccnc1[N+](=O)[O-] + hydrogen atom, [H] | 101.6
C-C: isopropyl radical, C[CH]C + O=[N+]([O-])c1[c]cccn1 | 102.4
C-H: CC(C)c1cc[c]nc1[N+](=O)[O-] + hydrogen atom, [H] | 109.3
C-H: CC(C)c1[c]ccnc1[N+](=O)[O-] + hydrogen atom, [H] | 112.1
C-H: CC(C)c1c[c]cnc1[N+](=O)[O-] + hydrogen atom, [H] | 113.9

## CC(C)c1ncccc1C(C)(C)C

C-C: C[C](C)c1cccnc1C(C)C + methyl radical, [CH3] | 76.4
C-C: methyl radical, [CH3] + C[CH]c1ncccc1C(C)(C)C | 77.3
C-C: isopropyl radical, C[CH]C + CC(C)(C)c1[c]nccc1 | 90.6
C-C: CC(C)c1[c]cccn1 + tert-butyl radical, C[C](C)C | 93.2
C-H: C[C](C)c1ncccc1C(C)(C)C + hydrogen atom, [H] | 95.7
C-H: [CH2]C(C)(C)c1cccnc1C(C)C + hydrogen atom, [H] | 99.8
C-H: [CH2]C(C)c1ncccc1C(C)(C)C + hydrogen atom, [H] | 102.2
C-H: CC(C)c1n[c]ccc1C(C)(C)C + hydrogen atom, [H] | 106.7
C-H: CC(C)c1ncc[c]c1C(C)(C)C + hydrogen atom, [H] | 109.3
C-H: CC(C)c1nc[c]cc1C(C)(C)C + hydrogen atom, [H] | 112.9

## CC(C)c1ncccc1C(F)(F)F

C-C: methyl radical, [CH3] + C[CH]c1ncccc1C(F)(F)F | 77.1
C-H: C[C](C)c1ncccc1C(F)(F)F + hydrogen atom, [H] | 91.6
C-C: isopropyl radical, C[CH]C + FC(F)(F)c1[c]nccc1 | 97.9
C-H: [CH2]C(C)c1ncccc1C(F)(F)F + hydrogen atom, [H] | 102.5
C-H: CC(C)c1n[c]ccc1C(F)(F)F + hydrogen atom, [H] | 107.1
C-C: CC(C)c1[c]cccn1 + F[C](F)F | 108.5
C-H: CC(C)c1ncc[c]c1C(F)(F)F + hydrogen atom, [H] | 113.1
C-H: CC(C)c1nc[c]cc1C(F)(F)F + hydrogen atom, [H] | 114.1
C-F: CC(C)c1ncccc1[C](F)F + fluorine atom, [F] | 121.0

## CC(C)c1ncccc1C=O

C-H: C[C](C)c1ncccc1C=O + hydrogen atom, [H] | 88.5
C-H: CC(C)c1ncccc1[C]=O + hydrogen atom, [H] | 89.1
C-C: isopropyl radical, C[CH]C + O=Cc1[c]nccc1 | 95.8
C-C: CC(C)c1[c]cccn1 + formyl radical, [CH]=O | 96.1
C-H: [CH2]C(C)c1ncccc1C=O + hydrogen atom, [H] | 101.9
C-H: CC(C)c1n[c]ccc1C=O + hydrogen atom, [H] | 106.7
C-H: CC(C)c1ncc[c]c1C=O + hydrogen atom, [H] | 112.3
C-H: CC(C)c1nc[c]cc1C=O + hydrogen atom, [H] | 113.6

## CC(C)c1ncccc1CO

C-C: methyl radical, [CH3] + C[CH]c1ncccc1CO | 76.7
C-O: [CH2]c1cccnc1C(C)C + hydroxyl radical, [OH] | 81.7
C-H: CC(C)c1ncccc1[CH]O + hydrogen atom, [H] | 83.4
C-H: C[C](C)c1ncccc1CO + hydrogen atom, [H] | 90.0
C-C: isopropyl radical, C[CH]C + OCc1[c]nccc1 | 96.5
C-C: CC(C)c1[c]cccn1 + [CH2]O | 98.1
C-H: [CH2]C(C)c1ncccc1CO + hydrogen atom, [H] | 102.1
O-H: CC(C)c1ncccc1C[O] + hydrogen atom, [H] | 105.0
C-H: CC(C)c1n[c]ccc1CO + hydrogen atom, [H] | 106.7
C-H: CC(C)c1ncc[c]c1CO + hydrogen atom, [H] | 111.6
C-H: CC(C)c1nc[c]cc1CO + hydrogen atom, [H] | 113.4

## CC(C)c1ncccc1Cl

C-H: C[C](C)c1ncccc1Cl + hydrogen atom, [H] | 90.5
C-Cl: CC(C)c1[c]cccn1 + chlorine atom, [Cl] | 95.8
C-C: isopropyl radical, C[CH]C + Clc1[c]nccc1 | 98.9
C-H: [CH2]C(C)c1ncccc1Cl + hydrogen atom, [H] | 102.2
C-H: CC(C)c1n[c]ccc1Cl + hydrogen atom, [H] | 107.5
C-H: CC(C)c1nc[c]cc1Cl + hydrogen atom, [H] | 113.4
C-H: CC(C)c1ncc[c]c1Cl + hydrogen atom, [H] | 113.5